# Electron affinities of radicals, calculated (gas phase, 298.15 K, machine-learned potential, ±2 kJ/mol)

radical	anion	electron affinity (kJ/mol)
[O]c1nccc(C=O)n1	O=Cc1ccnc([O-])n1	351
O=Cc1ccnc([S])n1	O=Cc1ccnc([S-])n1	299